Distorted molecules: calculated positions (Å) and forces (eV/Å, ±0.009); atoms in the order of the SMILES, hydrogens last

CP(C)C[C@@H](CN)C(F)(F)F

Energy above the relaxed shape: 1.599 eV

| atom | x (Å) | y (Å) | z (Å) | Fx (eV/Å) | Fy (eV/Å) | Fz (eV/Å) |
| --- | --- | --- | --- | --- | --- | --- |
| C1 | -1.661 | -2.481 | 0.434 | 6.144 | -3.668 | -1.097 |
| P2 | -0.844 | -1.074 | 1.086 | -0.488 | 1.148 | 0.518 |
| C3 | -2.459 | -0.196 | 1.131 | 0.145 | 1.047 | 0.369 |
| C4 | -0.143 | -0.324 | -0.448 | -0.057 | -0.188 | -0.093 |
| C5 | 0.484 | 1.045 | -0.188 | -0.019 | 0.008 | 0.078 |
| C6 | 1.789 | 0.958 | 0.610 | -0.011 | -0.018 | 0.027 |
| N7 | 2.753 | 0.054 | -0.008 | 0.014 | -0.004 | -0.001 |
| C8 | 0.670 | 1.801 | -1.485 | -0.013 | 0.001 | -0.049 |
| F9 | -0.502 | 2.034 | -2.093 | 0.014 | -0.012 | 0.008 |
| F10 | 1.440 | 1.143 | -2.365 | -0.008 | 0.012 | 0.023 |
| F11 | 1.245 | 2.997 | -1.286 | -0.002 | -0.023 | 0.010 |
| H12 | -0.533 | -3.283 | 0.136 | -2.639 | 1.996 | 0.742 |
| H13 | -1.984 | -2.519 | -0.544 | -1.566 | 0.418 | -1.827 |
| H14 | -2.010 | -3.199 | 1.095 | -1.417 | -0.818 | 1.299 |
| H15 | -2.972 | -0.243 | 0.169 | 0.069 | -0.023 | 0.005 |
| H16 | -2.311 | 0.849 | 1.403 | -0.216 | 0.131 | 0.016 |
| H17 | -3.093 | -0.647 | 1.894 | 0.058 | -0.027 | -0.003 |
| H18 | 0.633 | -0.995 | -0.820 | -0.006 | -0.005 | -0.004 |
| H19 | -0.929 | -0.252 | -1.202 | -0.003 | 0.012 | 0.003 |
| H20 | -0.205 | 1.673 | 0.386 | 0.002 | -0.003 | -0.006 |
| H21 | 2.170 | 1.970 | 0.770 | -0.002 | 0.003 | 0.000 |
| H22 | 1.533 | 0.546 | 1.586 | 0.013 | 0.011 | -0.015 |
| H23 | 3.503 | -0.144 | 0.638 | -0.007 | 0.003 | -0.003 |
| H24 | 3.169 | 0.470 | -0.830 | -0.003 | 0.000 | 0.001 |

Bond to hydrogen, length, relaxed length, force on H away from its neighbour:
C1–H12 1.416 1.089 -3.389
C1–H13 1.031 1.091 2.209
C1–H14 1.036 1.089 1.872
C3–H15 1.091 1.091 -0.036
C3–H16 1.090 1.090 0.100
C3–H17 1.090 1.090 -0.025
C4–H18 1.091 1.091 0.000
C4–H19 1.092 1.092 0.001
C5–H20 1.095 1.095 -0.006
C6–H21 1.093 1.093 0.002
C6–H22 1.090 1.090 -0.021
N7–H23 1.009 1.009 -0.008
N7–H24 1.011 1.011 -0.002

CC(=O)C[C@@H]1N[C@H]1CN

Energy above the relaxed shape: 0.404 eV

| atom | x (Å) | y (Å) | z (Å) | Fx (eV/Å) | Fy (eV/Å) | Fz (eV/Å) |
| --- | --- | --- | --- | --- | --- | --- |
| C1 | 0.653 | 2.237 | -2.577 | 1.581 | 0.362 | 0.264 |
| C2 | 0.712 | 1.284 | -1.429 | 2.089 | 1.448 | 3.495 |
| O3 | 1.467 | 1.488 | -0.433 | -1.543 | -0.340 | -2.639 |
| C4 | -0.197 | 0.135 | -1.410 | -0.188 | -1.068 | -1.065 |
| C5 | -0.116 | -0.716 | -0.190 | 1.374 | -0.001 | -0.058 |
| N6 | -1.275 | -1.541 | 0.086 | -0.656 | 1.119 | -0.304 |
| C7 | -0.951 | -0.365 | 0.964 | 1.521 | -2.677 | 0.341 |
| C8 | -0.453 | -0.661 | 2.356 | -1.140 | -0.238 | 0.706 |
| N9 | 0.459 | -1.779 | 2.418 | 2.259 | 0.547 | -1.153 |
| H10 | 1.376 | 3.064 | -2.443 | -0.470 | -0.475 | 0.133 |
| H11 | 0.962 | 1.697 | -3.452 | -0.017 | -0.252 | -0.665 |
| H12 | -0.320 | 2.632 | -2.742 | -0.881 | 0.194 | -0.074 |
| H13 | -1.209 | 0.503 | -1.560 | -0.229 | -0.081 | -0.045 |
| H14 | 0.044 | -0.477 | -2.300 | -0.266 | 0.155 | 0.147 |
| H15 | 0.893 | -1.193 | -0.020 | -1.271 | 0.729 | -0.018 |
| H16 | -0.945 | -2.366 | 0.532 | 0.259 | -0.725 | 0.641 |
| H17 | -1.648 | 0.399 | 0.916 | -1.102 | 1.424 | -0.312 |
| H18 | -1.315 | -0.951 | 2.974 | 0.020 | 0.156 | -0.184 |
| H19 | -0.081 | 0.251 | 2.800 | 0.326 | 0.389 | 0.076 |
| H20 | 0.517 | -2.202 | 3.323 | -0.192 | 0.009 | 0.413 |
| H21 | 1.433 | -1.435 | 2.202 | -1.474 | -0.676 | 0.304 |

Bond to hydrogen, length, relaxed length, force on H away from its neighbour:
C1–H10 1.107 1.085 -0.646
C1–H11 1.074 1.091 0.664
C1–H12 1.063 1.090 0.890
C4–H13 1.087 1.093 0.192
C4–H14 1.107 1.095 -0.262
C5–H15 1.129 1.082 -1.447
N6–H16 0.994 1.018 0.975
C7–H17 1.035 1.085 1.807
C8–H18 1.100 1.090 -0.160
C8–H19 1.080 1.094 0.472
N9–H20 1.001 1.009 0.359
N9–H21 1.055 1.011 -1.643